## Acidities, computed (isolated molecules, 298.15 K, from a machine-learned potential, ±2 kJ/mol)

### CC(=O)CCC(C(=O)O)C(C)C

ion formed: atom | deprotonation enthalpy (kJ/mol)
CC(=O)CCC(C(=O)[O-])C(C)C: O | 1409.1
CC(=O)[CH-]CC(C(=O)O)C(C)C: C | 1511.3
CC(=O)CC[C-](C(=O)O)C(C)C: C | 1518.0

### CC(C)CNC(=O)OCS

CC(C)CNC(=O)OC[S-]: S | 1449.2
CC(C)C[N-]C(=O)OCS: N | 1479.4

### NC(=O)COc1cccc(-c2ccccc2)c1

[NH-]C(=O)COc1cccc(-c2ccccc2)c1: N | 1476.0
NC(=O)[CH-]Oc1cccc(-c2ccccc2)c1: C | 1538.6